Bond dissociation enthalpies (calculated, isolated molecules, 298.15 K, ±2 kJ/mol)

NC1CCCC(CO)N1

bond: radicals formed; bond dissociation enthalpy (kJ/mol)
C-C: NC1CCC[CH]N1 + [CH2]O; 341.6
C-N: [NH2] + OCC1CCC[CH]N1; 349.6
C-H: NC1CCC[C](CO)N1 + [H]; 380.3
C-H: N[C]1CCCC(CO)N1 + [H]; 382.8
C-H: NC1CCCC([CH]O)N1 + [H]; 393.9
C-O: [CH2]C1CCCC(N)N1 + [OH]; 401.7
N-H: NC1CCCC(CO)[N]1 + [H]; 402.4
C-H: NC1C[CH]CC(CO)N1 + [H]; 414.0
C-H: NC1CC[CH]C(CO)N1 + [H]; 418.8
C-H: NC1[CH]CCC(CO)N1 + [H]; 419.0
N-H: [NH]C1CCCC(CO)N1 + [H]; 425.3
O-H: NC1CCCC(C[O])N1 + [H]; 440.8

CNc1coc(Cl)n1

C-N: [CH3] + [NH]c1coc(Cl)n1; 293.2
N-H: C[N]c1coc(Cl)n1 + [H]; 359.9
C-H: [CH2]Nc1coc(Cl)n1 + [H]; 387.4
C-Cl: CNc1co[c]n1 + [Cl]; 416.7
C-N: C[NH] + Clc1n[c]co1; 453.7
C-H: CNc1[c]oc(Cl)n1 + [H]; 479.4

COCN1CC1C1CC1

C-N: [CH2]OC + C1CC1C1C[N]1; 336.2
C-O: [CH3] + [O]CN1CC1C1CC1; 344.4
C-O: C[O] + [CH2]N1CC1C1CC1; 354.3
C-H: CO[CH]N1CC1C1CC1 + [H]; 400.0
C-H: [CH2]OCN1CC1C1CC1 + [H]; 405.6
C-H: COCN1C[C]1C1CC1 + [H]; 433.8
C-H: COCN1[CH]C1C1CC1 + [H]; 439.5
C-C: COCN1[CH]C1 + [CH]1CC1; 444.3
C-H: COCN1CC1[C]1CC1 + [H]; 444.6
C-H: COCN1CC1C1[CH]C1 + [H]; 456.4

O=CCC=CCF

C-C: [CH]=O + [CH2]C=CCF; 285.6
C-H: O=C[CH]C=CCF + [H]; 335.0
C-H: O=CCC=C[CH]F + [H]; 353.6
C-H: O=[C]CC=CCF + [H]; 372.5
C-C: [CH2]C=O + [CH]=CCF; 392.9
C-F: [CH2]C=CCC=O + [F]; 406.3
C-C: [CH]=CCC=O + [CH2]F; 427.5
C-H: O=CC[C]=CCF + [H]; 457.2
C-H: O=CCC=[C]CF + [H]; 461.6